Dissociation curves of Clc1ccn[nH]1 and CF, Cl···C, computed (gas phase, molecules kept rigid in the shapes that they have in contact, zero with the same shapes far apart, from a machine-learned potential, ±0.4 kJ/mol)

distance (Å),energy (kJ/mol)
3.51,-11.6
3.71,-18.6
3.91,-20.3
4.11,-19.3
4.31,-17.0
4.61,-13.2
4.91,-9.9
5.41,-5.9
5.91,-3.6
6.91,-1.4
7.91,-0.6
9.91,-0.2